## Effects of one substituent, calculated (isolated molecules, 298.15 K, ±2 kJ/mol)

### Addition of bromine to the C=C bond with BrBr

substituent	molecule	product	reaction enthalpy (kJ/mol)
4-fluorophenyl	Fc1ccc(C2CCC=C2C(F)(F)F)cc1	Fc1ccc(C2CCC(Br)C2(Br)C(F)(F)F)cc1	-87
dimethylphosphino	CP(C)C1CCC=C1C(F)(F)F	CP(C)C1CCC(Br)C1(Br)C(F)(F)F	-89
4-methylphenyl	Cc1ccc(C2CCC=C2C(F)(F)F)cc1	Cc1ccc(C2CCC(Br)C2(Br)C(F)(F)F)cc1	-88
trimethylsilyl	C[Si](C)(C)C1CCC=C1C(F)(F)F	C[Si](C)(C)C1CCC(Br)C1(Br)C(F)(F)F	-88
phenoxy	FC(F)(F)C1=CCCC1Oc1ccccc1	FC(F)(F)C1(Br)C(Br)CCC1Oc1ccccc1	-89

### Bond dissociation enthalpy

substituent	molecule	product	bond dissociation enthalpy (kJ/mol)
aminomethyl	NCCC(=O)NCc1ccccc1	[CH2]CN + O=[C]NCc1ccccc1	380
H	CC(=O)NCc1ccccc1	[CH3] + O=[C]NCc1ccccc1	370
sulfooxy	O=C(COS(=O)(=O)O)NCc1ccccc1	O=[C]NCc1ccccc1 + [CH2]OS(=O)(=O)O	392
nitro	O=C(C[N+](=O)[O-])NCc1ccccc1	O=[C]NCc1ccccc1 + [CH2][N+](=O)[O-]	360
phenyl	O=C(Cc1ccccc1)NCc1ccccc1	O=[C]NCc1ccccc1 + [CH2]c1ccccc1	322

substituent	molecule	product	bond dissociation enthalpy (kJ/mol)
cyano	N#CCNc1cccc(Cl)c1	N#CCNc1c[c]cc(Cl)c1 + [H]	473
methoxy	COCNc1cccc(Cl)c1	COCNc1c[c]cc(Cl)c1 + [H]	471
carbamoyl	NC(=O)CNc1cccc(Cl)c1	NC(=O)CNc1c[c]cc(Cl)c1 + [H]	472
methoxycarbonyl	COC(=O)CNc1cccc(Cl)c1	COC(=O)CNc1c[c]cc(Cl)c1 + [H]	471
tert-butyl	CC(C)(C)CNc1cccc(Cl)c1	CC(C)(C)CNc1c[c]cc(Cl)c1 + [H]	471